Tautomers (calculated, isolated molecules, 298.15 K, from a machine-learned potential, ±0.5 kcal/mol)

| tautomer A | tautomer B | ΔH (A to B) (kcal/mol) | ΔG (A to B) (kcal/mol) |
| --- | --- | --- | --- |
| O=NC(O)Cc1ccc(F)cc1 | O=C(Cc1ccc(F)cc1)NO | -24.7 | -24.8 |
| ON=C(O)Cc1ccc(F)cc1 | O=C(Cc1ccc(F)cc1)NO | -2.2 | -2.2 |
| ONC(O)=Cc1ccc(F)cc1 | O=C(Cc1ccc(F)cc1)NO | -19.7 | -19.8 |
| CC(C)=C1C=NC(P(C)C)=C(Cl)N1 | CC(C)c1cnc(P(C)C)c(Cl)n1 | -21.5 | -20.4 |